Electron affinities of radicals, computed (isolated molecules, 298.15 K, from a machine-learned potential, ±0.6 kcal/mol)

| radical | anion | electron affinity (kcal/mol) |
| --- | --- | --- |
| CC(C)(C)c1cccc(C(=O)NC[NH])c1 | CC(C)(C)c1cccc(C(=O)NC[NH-])c1 | 34.4 |
| CC(C)(C)c1cccc(C(=O)[N]CN)c1 | CC(C)(C)c1cccc(C(=O)[N-]CN)c1 | 70.0 |